**Bond dissociation enthalpy by substituent (computed, gas phase, 298.15 K, machine-learned potential, ±2 kJ/mol)**

{"substituent": "tert-butyl", "molecule": "CC(C)c1cccc(S(=O)(=O)NCC(C)(C)C)c1", "product": "CC(C)c1cc[c]c(S(=O)(=O)NCC(C)(C)C)c1 + [H]", "bond_dissociation_enthalpy_kj_per_mol": 479.1}
{"substituent": "H", "molecule": "CNS(=O)(=O)c1cccc(C(C)C)c1", "product": "CNS(=O)(=O)c1[c]ccc(C(C)C)c1 + [H]", "bond_dissociation_enthalpy_kj_per_mol": 479.1}
{"substituent": "methylsulfonyl", "molecule": "CC(C)c1cccc(S(=O)(=O)NCS(C)(=O)=O)c1", "product": "CC(C)c1cc[c]c(S(=O)(=O)NCS(C)(=O)=O)c1 + [H]", "bond_dissociation_enthalpy_kj_per_mol": 479.2}
{"substituent": "methyl", "molecule": "CCNS(=O)(=O)c1cccc(C(C)C)c1", "product": "CCNS(=O)(=O)c1[c]ccc(C(C)C)c1 + [H]", "bond_dissociation_enthalpy_kj_per_mol": 479.2}
{"substituent": "amino", "molecule": "CC(C)c1cccc(S(=O)(=O)NCN)c1", "product": "CC(C)c1cc[c]c(S(=O)(=O)NCN)c1 + [H]", "bond_dissociation_enthalpy_kj_per_mol": 479.2}
{"substituent": "ethynyl", "molecule": "C#CCNS(=O)(=O)c1cccc(C(C)C)c1", "product": "C#CCNS(=O)(=O)c1[c]ccc(C(C)C)c1 + [H]", "bond_dissociation_enthalpy_kj_per_mol": 479.2}
{"substituent": "formyl", "molecule": "CC(C)c1cccc(S(=O)(=O)NCC=O)c1", "product": "CC(C)c1cc[c]c(S(=O)(=O)NCC=O)c1 + [H]", "bond_dissociation_enthalpy_kj_per_mol": 479.4}
{"substituent": "ethyl", "molecule": "CCCNS(=O)(=O)c1cccc(C(C)C)c1", "product": "CCCNS(=O)(=O)c1[c]ccc(C(C)C)c1 + [H]", "bond_dissociation_enthalpy_kj_per_mol": 479.4}
{"substituent": "cyano", "molecule": "CC(C)c1cccc(S(=O)(=O)NCC#N)c1", "product": "CC(C)c1cc[c]c(S(=O)(=O)NCC#N)c1 + [H]", "bond_dissociation_enthalpy_kj_per_mol": 479.7}
{"substituent": "mercapto", "molecule": "CC(C)c1cccc(S(=O)(=O)NCS)c1", "product": "CC(C)c1cc[c]c(S(=O)(=O)NCS)c1 + [H]", "bond_dissociation_enthalpy_kj_per_mol": 479.7}
{"substituent": "hydroxymethyl", "molecule": "CC(C)c1cccc(S(=O)(=O)NCCO)c1", "product": "CC(C)c1cc[c]c(S(=O)(=O)NCCO)c1 + [H]", "bond_dissociation_enthalpy_kj_per_mol": 479.7}
{"substituent": "trifluoromethyl", "molecule": "CC(C)c1cccc(S(=O)(=O)NCC(F)(F)F)c1", "product": "CC(C)c1cc[c]c(S(=O)(=O)NCC(F)(F)F)c1 + [H]", "bond_dissociation_enthalpy_kj_per_mol": 479.9}
{"substituent": "fluoro", "molecule": "CC(C)c1cccc(S(=O)(=O)NCF)c1", "product": "CC(C)c1cc[c]c(S(=O)(=O)NCF)c1 + [H]", "bond_dissociation_enthalpy_kj_per_mol": 480.1}
{"substituent": "bromo", "molecule": "CC(C)c1cccc(S(=O)(=O)NCBr)c1", "product": "CC(C)c1cc[c]c(S(=O)(=O)NCBr)c1 + [H]", "bond_dissociation_enthalpy_kj_per_mol": 480.2}
{"substituent": "methoxycarbonyl", "molecule": "COC(=O)CNS(=O)(=O)c1cccc(C(C)C)c1", "product": "COC(=O)CNS(=O)(=O)c1[c]ccc(C(C)C)c1 + [H]", "bond_dissociation_enthalpy_kj_per_mol": 480.3}
{"substituent": "hydroxy", "molecule": "CC(C)c1cccc(S(=O)(=O)NCO)c1", "product": "CC(C)c1cc[c]c(S(=O)(=O)NCO)c1 + [H]", "bond_dissociation_enthalpy_kj_per_mol": 480.8}
{"substituent": "acetamido", "molecule": "CC(=O)NCNS(=O)(=O)c1cccc(C(C)C)c1", "product": "CC(=O)NCNS(=O)(=O)c1[c]ccc(C(C)C)c1 + [H]", "bond_dissociation_enthalpy_kj_per_mol": 481.0}
{"substituent": "nitro", "molecule": "CC(C)c1cccc(S(=O)(=O)NC[N+](=O)[O-])c1", "product": "CC(C)c1cc[c]c(S(=O)(=O)NC[N+](=O)[O-])c1 + [H]", "bond_dissociation_enthalpy_kj_per_mol": 481.0}
{"substituent": "carbamoyl", "molecule": "CC(C)c1cccc(S(=O)(=O)NCC(N)=O)c1", "product": "CC(C)c1cc[c]c(S(=O)(=O)NCC(N)=O)c1 + [H]", "bond_dissociation_enthalpy_kj_per_mol": 481.1}
{"substituent": "carboxy", "molecule": "CC(C)c1cccc(S(=O)(=O)NCC(=O)O)c1", "product": "CC(C)c1cc[c]c(S(=O)(=O)NCC(=O)O)c1 + [H]", "bond_dissociation_enthalpy_kj_per_mol": 481.1}

{"substituent": "H", "molecule": "Cc1cccc(C2CO2)c1", "product": "Cc1[c]c(C2CO2)ccc1 + [H]", "bond_dissociation_enthalpy_kj_per_mol": 472.1}
{"substituent": "amino", "molecule": "NCc1cccc(C2CO2)c1", "product": "NCc1[c]c(C2CO2)ccc1 + [H]", "bond_dissociation_enthalpy_kj_per_mol": 472.3}
{"substituent": "allyl", "molecule": "C=CCCc1cccc(C2CO2)c1", "product": "C=CCCc1[c]c(C2CO2)ccc1 + [H]", "bond_dissociation_enthalpy_kj_per_mol": 472.5}
{"substituent": "trimethylsilyl", "molecule": "C[Si](C)(C)Cc1cccc(C2CO2)c1", "product": "C[Si](C)(C)Cc1[c]c(C2CO2)ccc1 + [H]", "bond_dissociation_enthalpy_kj_per_mol": 474.7}
{"substituent": "ethyl", "molecule": "CCCc1cccc(C2CO2)c1", "product": "CCCc1[c]c(C2CO2)ccc1 + [H]", "bond_dissociation_enthalpy_kj_per_mol": 474.9}
{"substituent": "acetamido", "molecule": "CC(=O)NCc1cccc(C2CO2)c1", "product": "CC(=O)NCc1[c]c(C2CO2)ccc1 + [H]", "bond_dissociation_enthalpy_kj_per_mol": 474.9}
{"substituent": "chloro", "molecule": "ClCc1cccc(C2CO2)c1", "product": "ClCc1[c]c(C2CO2)ccc1 + [H]", "bond_dissociation_enthalpy_kj_per_mol": 475.1}
{"substituent": "fluoromethyl", "molecule": "FCCc1cccc(C2CO2)c1", "product": "FCCc1[c]c(C2CO2)ccc1 + [H]", "bond_dissociation_enthalpy_kj_per_mol": 475.8}
{"substituent": "chloromethyl", "molecule": "ClCCc1cccc(C2CO2)c1", "product": "ClCCc1[c]c(C2CO2)ccc1 + [H]", "bond_dissociation_enthalpy_kj_per_mol": 475.9}
{"substituent": "formyl", "molecule": "O=CCc1cccc(C2CO2)c1", "product": "O=CCc1[c]c(C2CO2)ccc1 + [H]", "bond_dissociation_enthalpy_kj_per_mol": 476.0}
{"substituent": "methylsulfonyl", "molecule": "CS(=O)(=O)Cc1cccc(C2CO2)c1", "product": "CS(=O)(=O)Cc1[c]c(C2CO2)ccc1 + [H]", "bond_dissociation_enthalpy_kj_per_mol": 476.3}

{"substituent": "vinyl", "molecule": "C=CC(O)C(=O)OCOC(C)=O", "product": "C=C[CH]O + CC(=O)OCO[C]=O", "bond_dissociation_enthalpy_kj_per_mol": 308.4}
{"substituent": "carboxy", "molecule": "CC(=O)OCOC(=O)C(O)C(=O)O", "product": "CC(=O)OCO[C]=O + O=C(O)[CH]O", "bond_dissociation_enthalpy_kj_per_mol": 313.3}
{"substituent": "nitro", "molecule": "CC(=O)OCOC(=O)C(O)[N+](=O)[O-]", "product": "CC(=O)OCO[C]=O + O=[N+]([O-])[CH]O", "bond_dissociation_enthalpy_kj_per_mol": 319.2}
{"substituent": "cyano", "molecule": "CC(=O)OCOC(=O)C(O)C#N", "product": "CC(=O)OCO[C]=O + N#C[CH]O", "bond_dissociation_enthalpy_kj_per_mol": 323.2}
{"substituent": "phenyl", "molecule": "CC(=O)OCOC(=O)C(O)c1ccccc1", "product": "CC(=O)OCO[C]=O + O[CH]c1ccccc1", "bond_dissociation_enthalpy_kj_per_mol": 334.1}
{"substituent": "methylsulfonyl", "molecule": "CC(=O)OCOC(=O)C(O)S(C)(=O)=O", "product": "CC(=O)OCO[C]=O + CS(=O)(=O)[CH]O", "bond_dissociation_enthalpy_kj_per_mol": 349.6}
{"substituent": "dimethylamino", "molecule": "CC(=O)OCOC(=O)C(O)N(C)C", "product": "CC(=O)OCO[C]=O + CN(C)[CH]O", "bond_dissociation_enthalpy_kj_per_mol": 360.8}
{"substituent": "methylthio", "molecule": "CSC(O)C(=O)OCOC(C)=O", "product": "CS[CH]O + CC(=O)OCO[C]=O", "bond_dissociation_enthalpy_kj_per_mol": 362.6}
{"substituent": "trifluoromethyl", "molecule": "CC(=O)OCOC(=O)C(O)C(F)(F)F", "product": "CC(=O)OCO[C]=O + O[CH]C(F)(F)F", "bond_dissociation_enthalpy_kj_per_mol": 363.2}
{"substituent": "acetoxy", "molecule": "CC(=O)OCOC(=O)C(O)OC(C)=O", "product": "CC(=O)OCO[C]=O + CC(=O)O[CH]O", "bond_dissociation_enthalpy_kj_per_mol": 368.2}
{"substituent": "amino", "molecule": "CC(=O)OCOC(=O)C(N)O", "product": "CC(=O)OCO[C]=O + N[CH]O", "bond_dissociation_enthalpy_kj_per_mol": 369.1}
{"substituent": "bromo", "molecule": "CC(=O)OCOC(=O)C(O)Br", "product": "CC(=O)OCO[C]=O + O[CH]Br", "bond_dissociation_enthalpy_kj_per_mol": 370.7}
{"substituent": "aminomethyl", "molecule": "CC(=O)OCOC(=O)C(O)CN", "product": "CC(=O)OCO[C]=O + NC[CH]O", "bond_dissociation_enthalpy_kj_per_mol": 371.6}
{"substituent": "cyclopropyl", "molecule": "CC(=O)OCOC(=O)C(O)C1CC1", "product": "CC(=O)OCO[C]=O + O[CH]C1CC1", "bond_dissociation_enthalpy_kj_per_mol": 375.8}
{"substituent": "benzyl", "molecule": "CC(=O)OCOC(=O)C(O)Cc1ccccc1", "product": "CC(=O)OCO[C]=O + O[CH]Cc1ccccc1", "bond_dissociation_enthalpy_kj_per_mol": 377.8}
{"substituent": "hydroxy", "molecule": "CC(=O)OCOC(=O)C(O)O", "product": "CC(=O)OCO[C]=O + O[CH]O", "bond_dissociation_enthalpy_kj_per_mol": 378.1}
{"substituent": "methyl", "molecule": "CC(=O)OCOC(=O)C(C)O", "product": "CC(=O)OCO[C]=O + C[CH]O", "bond_dissociation_enthalpy_kj_per_mol": 378.2}
{"substituent": "tert-butyl", "molecule": "CC(=O)OCOC(=O)C(O)C(C)(C)C", "product": "CC(=O)OCO[C]=O + CC(C)(C)[CH]O", "bond_dissociation_enthalpy_kj_per_mol": 379.9}
{"substituent": "ethyl", "molecule": "CCC(O)C(=O)OCOC(C)=O", "product": "CC[CH]O + CC(=O)OCO[C]=O", "bond_dissociation_enthalpy_kj_per_mol": 381.3}
{"substituent": "isopropyl", "molecule": "CC(=O)OCOC(=O)C(O)C(C)C", "product": "CC(=O)OCO[C]=O + CC(C)[CH]O", "bond_dissociation_enthalpy_kj_per_mol": 381.7}